Bond strengths (computed, gas phase, 298.15 K, machine-learned potential, ±1.9 kJ/mol):

**NC1COCS1**

{"bond": "C-N", "radicals_formed": "[NH2] + [CH]1COCS1", "bond_dissociation_enthalpy_kj_per_mol": 342.2}
{"bond": "N-H", "radicals_formed": "[NH]C1COCS1 + [H]", "bond_dissociation_enthalpy_kj_per_mol": 421.7}
{"bond": "C-H", "radicals_formed": "N[C]1COCS1 + [H]", "bond_dissociation_enthalpy_kj_per_mol": 389.3}
{"bond": "C-H", "radicals_formed": "NC1[CH]OCS1 + [H]", "bond_dissociation_enthalpy_kj_per_mol": 402.4}
{"bond": "C-H", "radicals_formed": "NC1CO[CH]S1 + [H]", "bond_dissociation_enthalpy_kj_per_mol": 380.4}

**C=CC1CCCC(SC)C1**

{"bond": "C-C", "radicals_formed": "[CH]=C + CSC1C[CH]CCC1", "bond_dissociation_enthalpy_kj_per_mol": 417.8}
{"bond": "C-S", "radicals_formed": "C=CC1C[CH]CCC1 + C[S]", "bond_dissociation_enthalpy_kj_per_mol": 304.0}
{"bond": "C-S", "radicals_formed": "C=CC1CCCC([S])C1 + [CH3]", "bond_dissociation_enthalpy_kj_per_mol": 308.5}
{"bond": "C-H", "radicals_formed": "[CH]=CC1CCCC(SC)C1 + [H]", "bond_dissociation_enthalpy_kj_per_mol": 465.0}
{"bond": "C-H", "radicals_formed": "C=[C]C1CCCC(SC)C1 + [H]", "bond_dissociation_enthalpy_kj_per_mol": 451.9}
{"bond": "C-H", "radicals_formed": "C=C[C]1CCCC(SC)C1 + [H]", "bond_dissociation_enthalpy_kj_per_mol": 349.7}
{"bond": "C-H", "radicals_formed": "C=CC1[CH]CCC(SC)C1 + [H]", "bond_dissociation_enthalpy_kj_per_mol": 416.8}
{"bond": "C-H", "radicals_formed": "C=CC1C[CH]CC(SC)C1 + [H]", "bond_dissociation_enthalpy_kj_per_mol": 413.7}
{"bond": "C-H", "radicals_formed": "C=CC1CC[CH]C(SC)C1 + [H]", "bond_dissociation_enthalpy_kj_per_mol": 413.1}
{"bond": "C-H", "radicals_formed": "C=CC1CCC[C](SC)C1 + [H]", "bond_dissociation_enthalpy_kj_per_mol": 387.0}
{"bond": "C-H", "radicals_formed": "[CH2]SC1CCCC(C=C)C1 + [H]", "bond_dissociation_enthalpy_kj_per_mol": 390.3}
{"bond": "C-H", "radicals_formed": "C=CC1[CH]C(SC)CCC1 + [H]", "bond_dissociation_enthalpy_kj_per_mol": 415.6}

**OC(F)Cl**

{"bond": "C-O", "radicals_formed": "[OH] + F[CH]Cl", "bond_dissociation_enthalpy_kj_per_mol": 436.2}
{"bond": "C-F", "radicals_formed": "O[CH]Cl + [F]", "bond_dissociation_enthalpy_kj_per_mol": 485.0}
{"bond": "C-Cl", "radicals_formed": "O[CH]F + [Cl]", "bond_dissociation_enthalpy_kj_per_mol": 358.1}
{"bond": "O-H", "radicals_formed": "[O]C(F)Cl + [H]", "bond_dissociation_enthalpy_kj_per_mol": 464.8}
{"bond": "C-H", "radicals_formed": "O[C](F)Cl + [H]", "bond_dissociation_enthalpy_kj_per_mol": 421.4}

**CC(=O)C=CP(C)(C)=O**

{"bond": "C-C", "radicals_formed": "[CH3] + CP(C)(=O)C=C[C]=O", "bond_dissociation_enthalpy_kj_per_mol": 338.2}
{"bond": "C-C", "radicals_formed": "C[C]=O + [CH]=CP(C)(C)=O", "bond_dissociation_enthalpy_kj_per_mol": 394.6}
{"bond": "C-P", "radicals_formed": "[CH]=CC(C)=O + C[P](C)=O", "bond_dissociation_enthalpy_kj_per_mol": 396.6}
{"bond": "C-P", "radicals_formed": "CC(=O)C=C[P](C)=O + [CH3]", "bond_dissociation_enthalpy_kj_per_mol": 354.1}
{"bond": "C-H", "radicals_formed": "[CH2]C(=O)C=CP(C)(C)=O + [H]", "bond_dissociation_enthalpy_kj_per_mol": 399.5}
{"bond": "C-H", "radicals_formed": "CC(=O)[C]=CP(C)(C)=O + [H]", "bond_dissociation_enthalpy_kj_per_mol": 445.3}
{"bond": "C-H", "radicals_formed": "CC(=O)C=[C]P(C)(C)=O + [H]", "bond_dissociation_enthalpy_kj_per_mol": 447.6}
{"bond": "C-H", "radicals_formed": "[CH2]P(C)(=O)C=CC(C)=O + [H]", "bond_dissociation_enthalpy_kj_per_mol": 430.9}